# Conformers (calculated, gas phase, atoms numbered as in the SMILES, hydrogens last, from a machine-learned potential, ±0.4 kJ/mol)

## CN(C)c1ccnc(-c2ccccc2)c1

conformer: shape, ΔE (kJ/mol)
- 1: C1-N2-C4-C5 167°; N7-C8-C9-C10 154°, 0.00
- 2: C1-N2-C4-C5 -166°; N7-C8-C9-C10 152°, 0.21

## CCc1cccc(C(C)=O)c1C

- 1: C1-C2-C3-C4 91°; C6-C7-C8-C9 -26°, 0.00
- 2: C1-C2-C3-C4 5°; C6-C7-C8-C9 29°, 2.77
- 3: C1-C2-C3-C4 88°; C6-C7-C8-C9 134°, 7.35
- 4: C1-C2-C3-C4 104°; C6-C7-C8-C9 -135°, 7.85
- 5: C1-C2-C3-C4 8°; C6-C7-C8-C9 -134°, 9.38

## N#CCNC(=O)OCC(=O)O

- 1: C2-C3-N4-C5 96°; C3-N4-C5-O6 7°; N4-C5-O7-C8 -172°; C5-O7-C8-C9 73°; O7-C8-C9-O10 3°, 0.00
- 2: C2-C3-N4-C5 91°; C3-N4-C5-O6 11°; N4-C5-O7-C8 -173°; C5-O7-C8-C9 75°; O7-C8-C9-O10 2°, 0.01
- 3: C2-C3-N4-C5 96°; C3-N4-C5-O6 10°; N4-C5-O7-C8 175°; C5-O7-C8-C9 -74°; O7-C8-C9-O10 -4°, 1.43
- 4: C2-C3-N4-C5 87°; C3-N4-C5-O6 13°; N4-C5-O7-C8 177°; C5-O7-C8-C9 -70°; O7-C8-C9-O10 170°, 3.52
- 5: C2-C3-N4-C5 89°; C3-N4-C5-O6 12°; N4-C5-O7-C8 -176°; C5-O7-C8-C9 72°; O7-C8-C9-O10 -172°, 4.34

## C(=C/c1ccco1)/c1ccccc1

- 1: C1-C2-C3-C4 -10°; C2-C1-C8-C9 126°, 0.00
- 2: C1-C2-C3-C4 171°; C2-C1-C8-C9 -43°, 1.92

## C(=C\c1ccco1)/c1ccccc1

- 1: C1-C2-C3-C4 -180°; C2-C1-C8-C9 177°, 0.00
- 2: C1-C2-C3-C4 0°; C2-C1-C8-C9 0°, 5.37

## C[C@@H]1C[C@@H](F)O[C@@H](/C=N\O)N1

- 1: O6-C7-C8-N9 -82°; C8-N9-O10-H21 -179°; C1 on C2 equatorial; F5 on C4 axial; C8 on C7 axial, 0.00
- 2: O6-C7-C8-N9 -149°; C8-N9-O10-H21 178°; C1 on C2 axial; F5 on C4 equatorial; C8 on C7 equatorial, 10.02
- 3: O6-C7-C8-N9 176°; C8-N9-O10-H21 -19°; C1 on C2 axial; F5 on C4 equatorial; C8 on C7 equatorial; hydrogen bond O10-H···N11 1.91 Å, 13.74
- 4: O6-C7-C8-N9 -138°; C8-N9-O10-H21 178°, 14.34
- 5: O6-C7-C8-N9 70°; C8-N9-O10-H21 -178°; hydrogen bond N11-H···O10 2.16 Å, 14.70